Deprotonation enthalpies of O=Cc1ccccc1C(=O)O (calculated, isolated molecules, 298.15 K, machine-learned potential, ±0.5 kcal/mol)

ion formed: atom; deprotonation enthalpy (kcal/mol)
O=Cc1ccccc1C(=O)[O-]: O; 331.2